## Geometry, computed (isolated molecules, Å, at the energy minimum)

16
C5H9NO
H -1.49 -0.31 -0.80
H 1.10 1.09 -1.63
C 0.15 -1.68 -0.77
N 0.27 1.54 0.14
H -0.63 -0.44 -2.32
H 1.67 -0.90 0.46
C 1.19 -1.77 0.05
H -0.31 -2.59 -1.15
H -1.68 1.57 0.82
H 0.11 2.64 2.13
C -0.71 1.21 1.16
C -0.49 -0.40 -1.23
H -0.77 0.14 1.35
O -0.34 1.82 2.37
C 0.34 0.82 -0.91
H 1.58 -2.74 0.34
SMILES: C=CC/C=N\CO

27
C8H17NSi
C 3.62 2.65 -0.60
H 1.10 -1.26 -0.47
H -2.69 -3.17 -1.10
H 2.98 0.83 0.19
H -2.88 -1.65 -1.97
C -1.20 -2.17 1.65
C 2.79 1.89 0.10
C 0.25 -1.68 -1.00
H 3.46 3.72 -0.71
H 4.49 2.23 -1.09
H 0.20 -1.21 -1.99
H -1.75 0.92 -0.84
H 1.52 3.49 0.70
C -1.59 0.47 0.15
Si -1.33 -1.40 -0.04
H 1.56 2.14 1.85
H 0.43 -2.75 -1.15
C -2.79 -2.09 -0.97
H -1.02 -3.24 1.58
H 0.12 2.04 -0.87
C 0.32 1.81 0.18
H -3.72 -1.91 -0.44
N -0.45 1.05 0.84
C 1.55 2.40 0.79
H -2.48 0.62 0.75
H -2.12 -2.02 2.22
H -0.38 -1.72 2.21
SMILES: C=CC/C=N/C[Si](C)(C)C

28
C12H12F3N
C -0.61 1.73 1.40
C -0.90 0.60 2.15
C -0.71 0.63 3.64
F -1.01 1.83 4.15
H 1.30 0.51 -1.84
H -0.59 1.24 -2.55
C 0.33 -1.21 -2.71
H -2.24 0.68 -2.42
C 2.26 -0.89 0.15
F 0.56 0.38 3.98
H 2.24 -0.36 -3.05
N -0.89 -0.86 -2.69
H 2.73 -1.51 0.90
C -1.11 0.50 -0.62
C -1.22 0.46 -2.13
H 0.53 -2.20 -3.13
H -0.31 2.64 1.89
C 1.55 -0.48 -2.21
F -1.47 -0.27 4.27
H 1.81 0.04 0.48
H -0.49 2.55 -0.57
H 2.66 -2.22 -1.42
H -1.52 -1.45 2.12
C -1.30 -0.58 1.53
H -1.70 -1.54 -0.34
C -1.40 -0.62 0.15
C -0.72 1.67 0.02
C 2.22 -1.27 -1.13
SMILES: C=CC/C=N\Cc1ccc(C(F)(F)F)cc1